# Bond strengths (computed, isolated molecules, 298.15 K, ±0.02 eV)

## C#CC1CCN(OC(C)=O)C(=O)C1

| bond | radicals formed | bond dissociation enthalpy (eV) |
| --- | --- | --- |
| C-H | [C]#CC1CCN(OC(C)=O)C(=O)C1 + hydrogen atom ([H]) | 5.788 |
| C-C | [C]#C + CC(=O)ON1CC[CH]CC1=O | 5.372 |
| C-H | C#CC1[CH]CN(OC(C)=O)C(=O)C1 + hydrogen atom ([H]) | 4.396 |
| C-H | C#CC1CCN(OC([CH2])=O)C(=O)C1 + hydrogen atom ([H]) | 4.328 |
| C-H | C#CC1[CH]C(=O)N(OC(C)=O)CC1 + hydrogen atom ([H]) | 4.187 |
| C-C | C#CC1CCN(O[C]=O)C(=O)C1 + methyl radical ([CH3]) | 4.162 |
| C-H | C#CC1C[CH]N(OC(C)=O)C(=O)C1 + hydrogen atom ([H]) | 4.071 |
| C-H | C#C[C]1CCN(OC(C)=O)C(=O)C1 + hydrogen atom ([H]) | 3.811 |
| C-O | C#CC1CCN([O])C(=O)C1 + acetyl radical (C[C]=O) | 3.156 |
| N-O | C#CC1CC[N]C(=O)C1 + CC([O])=O | 2.642 |

## C#CC1CCN(S)C(=O)C1

| bond | radicals formed | bond dissociation enthalpy (eV) |
| --- | --- | --- |
| C-H | [C]#CC1CCN(S)C(=O)C1 + hydrogen atom ([H]) | 5.788 |
| C-C | [C]#C + O=C1C[CH]CCN1S | 5.356 |
| C-H | C#CC1[CH]CN(S)C(=O)C1 + hydrogen atom ([H]) | 4.376 |
| C-H | C#CC1[CH]C(=O)N(S)CC1 + hydrogen atom ([H]) | 4.119 |
| C-H | C#CC1C[CH]N(S)C(=O)C1 + hydrogen atom ([H]) | 3.985 |
| C-H | C#C[C]1CCN(S)C(=O)C1 + hydrogen atom ([H]) | 3.788 |
| S-H | C#CC1CCN([S])C(=O)C1 + hydrogen atom ([H]) | 3.290 |
| N-S | C#CC1CC[N]C(=O)C1 + sulfanyl radical ([SH]) | 2.990 |